Calculated reaction enthalpies from bond strengths (gas phase, 298.15 K, bond dissociation enthalpies in kJ/mol, from a machine-learned potential, ±2 kJ/mol)

NCC1=NCCO1 + Cl -> NC(Cl)C1=NCCO1 + [H][H]; broken C-H in NCC1=NCCO1 340.0, Cl-H in Cl 431.1; formed C-Cl in NC(Cl)C1=NCCO1 281.7, H-H in [H][H] 435.4; ΔH 771.1 - 717.1 = 54.0 kJ/mol

Cc1ccc(C2C=CCCC2S(C)(=O)=O)cc1 + ClCl -> Cl + Cc1ccc(C2C=CCC(Cl)C2S(C)(=O)=O)cc1; broken H-C in Cc1ccc(C2C=CCCC2S(C)(=O)=O)cc1 415.1, Cl-Cl in ClCl 242.0; formed H-Cl in Cl 431.1, C-Cl in Cc1ccc(C2C=CCC(Cl)C2S(C)(=O)=O)cc1 344.0; ΔH 657.1 - 775.1 = -118.0 kJ/mol

CN(C)CC=Cc1ccc(Cl)cc1 + F -> CN(C)CF + C=Cc1ccc(Cl)cc1; broken C-C in CN(C)CC=Cc1ccc(Cl)cc1 390.3, F-H in F 570.3; formed C-F in CN(C)CF 464.9, C-H in C=Cc1ccc(Cl)cc1 464.3; ΔH 960.6 - 929.2 = 31.4 kJ/mol